Enthalpies of homolysis (calculated, gas phase, 298.15 K, ±2 kJ/mol):

**O=C(O)C(Br)C[SiH3]**

bond	radicals formed	enthalpy of homolysis (kJ/mol)
C-Br	O=C(O)[CH]C[SiH3] + bromine atom, [Br]	241.5
C-C	O=C(O)[CH]Br + [CH2][SiH3]	336.9
C-Si	[CH2]C(Br)C(=O)O + [SiH3]	348.7
C-C	O=[C]O + [SiH3]C[CH]Br	358.9
C-H	O=C(O)[C](Br)C[SiH3] + hydrogen atom, [H]	367.4
Si-H	O=C(O)C(Br)C[SiH2] + hydrogen atom, [H]	387.2
C-H	O=C(O)C(Br)[CH][SiH3] + hydrogen atom, [H]	400.9
C-O	O=[C]C(Br)C[SiH3] + hydroxyl radical, [OH]	452.6
O-H	[O]C(=O)C(Br)C[SiH3] + hydrogen atom, [H]	463.1

**NC(=O)C1CCCC1C(N)=O**

bond	radicals formed	enthalpy of homolysis (kJ/mol)
C-C	N[C]=O + NC(=O)C1[CH]CCC1	369.8
C-H	NC(=O)[C]1CCCC1C(N)=O + hydrogen atom, [H]	370.2
C-H	NC(=O)C1C[CH]CC1C(N)=O + hydrogen atom, [H]	407.4
C-H	NC(=O)C1[CH]CCC1C(N)=O + hydrogen atom, [H]	409.6
C-N	amino radical, [NH2] + NC(=O)C1CCCC1[C]=O	422.1
N-H	[NH]C(=O)C1CCCC1C(N)=O + hydrogen atom, [H]	476.6